Conformers, calculated (isolated molecules, atoms numbered as in the SMILES, hydrogens last, machine-learned potential, ±0.1 kcal/mol)

**F[C@@H]1CCC[C@H](CCCc2ccncc2)CCS1**

conformer,shape,ΔE (kcal/mol)
1,C5-C6-C7-C8 172°; C6-C7-C8-C9 179°; C7-C8-C9-C10 -63°; C8-C9-C10-C11 105°,0.00
2,C5-C6-C7-C8 172°; C6-C7-C8-C9 -173°; C7-C8-C9-C10 -180°; C8-C9-C10-C11 92°,0.39
3,C5-C6-C7-C8 60°; C6-C7-C8-C9 175°; C7-C8-C9-C10 60°; C8-C9-C10-C11 -106°,0.69
4,C5-C6-C7-C8 61°; C6-C7-C8-C9 177°; C7-C8-C9-C10 -179°; C8-C9-C10-C11 89°,1.33
5,C5-C6-C7-C8 61°; C6-C7-C8-C9 174°; C7-C8-C9-C10 180°; C8-C9-C10-C11 2°,1.62

**O=C(CS)c1[nH]c(O)c2ncccc12**

conformer,shape,ΔE (kcal/mol)
1,O1-C2-C3-S4 97°; C2-C3-S4-H17 -58°; O1-C2-C5-N6 1°; N6-C7-O8-H19 -180°,0.00
2,O1-C2-C3-S4 -2°; C2-C3-S4-H17 3°; O1-C2-C5-N6 0°; N6-C7-O8-H19 -180°,0.35
3,O1-C2-C3-S4 -98°; C2-C3-S4-H17 -57°; O1-C2-C5-N6 1°; N6-C7-O8-H19 -180°,0.43
4,O1-C2-C3-S4 106°; C2-C3-S4-H17 -171°; O1-C2-C5-N6 0°; N6-C7-O8-H19 180°,1.60
5,O1-C2-C3-S4 0°; C2-C3-S4-H17 180°; O1-C2-C5-N6 0°; N6-C7-O8-H19 180°,1.78

**NNCS(=O)(=O)c1cncc(S)c1Oc1cnc(N)cn1**

conformer,shape,ΔE (kcal/mol)
1,H22-N1-N2-C3 -34°; N1-N2-C3-S4 68°; N2-C3-S4-O5 -70°; C3-S4-C7-C8 118°; C10-C11-S12-H29 -160°; hydrogen bond N1-H···O5 2.25 Å,0.00
2,H22-N1-N2-C3 -38°; N1-N2-C3-S4 -85°; N2-C3-S4-O5 175°; C3-S4-C7-C8 81°; C10-C11-S12-H29 -6°,0.87
3,H22-N1-N2-C3 157°; N1-N2-C3-S4 66°; N2-C3-S4-O5 170°; C3-S4-C7-C8 118°; C10-C11-S12-H29 -108°,2.37
4,H22-N1-N2-C3 84°; N1-N2-C3-S4 177°; N2-C3-S4-O5 -56°; C3-S4-C7-C8 94°; C10-C11-S12-H29 133°,2.91
5,H22-N1-N2-C3 -89°; N1-N2-C3-S4 180°; N2-C3-S4-O5 -59°; C3-S4-C7-C8 100°; C10-C11-S12-H29 -162°,3.13

**OCC[C@H]1C=C[C@H]([SiH3])C=C1**

conformer,shape,ΔE (kcal/mol)
1,H11-O1-C2-C3 63°; O1-C2-C3-C4 -71°; C2-C3-C4-C5 -60°,0.00
2,H11-O1-C2-C3 179°; O1-C2-C3-C4 180°; C2-C3-C4-C5 -62°,1.03
3,H11-O1-C2-C3 -179°; O1-C2-C3-C4 58°; C2-C3-C4-C5 61°,1.17
4,H11-O1-C2-C3 66°; O1-C2-C3-C4 58°; C2-C3-C4-C5 65°,1.40
5,H11-O1-C2-C3 -70°; O1-C2-C3-C4 62°; C2-C3-C4-C5 64°,1.63

**NC(=O)NN[C@@H]1CC[C@@H](OC(=O)c2cccnn2)CC[C@@H]1S**

conformer,shape,ΔE (kcal/mol)
1,H23-N1-C2-O3 -22°; N1-C2-N4-N5 180°; C2-N4-N5-C6 82°; N4-N5-C6-C7 -135°; C8-C9-O10-C11 -72°,0.00
2,H23-N1-C2-O3 -170°; N1-C2-N4-N5 16°; C2-N4-N5-C6 87°; N4-N5-C6-C7 178°; C8-C9-O10-C11 -161°,0.95
3,H23-N1-C2-O3 152°; N1-C2-N4-N5 -166°; C2-N4-N5-C6 -109°; N4-N5-C6-C7 -166°; C8-C9-O10-C11 -79°,1.60
4,H23-N1-C2-O3 -16°; N1-C2-N4-N5 -15°; C2-N4-N5-C6 132°; N4-N5-C6-C7 -62°; C8-C9-O10-C11 -153°,2.16
5,H23-N1-C2-O3 -165°; N1-C2-N4-N5 -17°; C2-N4-N5-C6 132°; N4-N5-C6-C7 -69°; C8-C9-O10-C11 70°,3.24

**NC(=O)NN[C@@H]1CC[C@@H](OC(=O)c2cccnn2)CC[C@H]1S**

conformer,shape,ΔE (kcal/mol)
1,H23-N1-C2-O3 -143°; N1-C2-N4-N5 177°; C2-N4-N5-C6 102°; N4-N5-C6-C7 -80°; C8-C9-O10-C11 -165°; hydrogen bond N1-H···N17 2.28 Å,0.00
2,H23-N1-C2-O3 -14°; N1-C2-N4-N5 164°; C2-N4-N5-C6 107°; N4-N5-C6-C7 61°; C8-C9-O10-C11 -153°,0.63
3,H23-N1-C2-O3 -170°; N1-C2-N4-N5 -22°; C2-N4-N5-C6 131°; N4-N5-C6-C7 55°; C8-C9-O10-C11 -81°,1.44
4,H23-N1-C2-O3 -163°; N1-C2-N4-N5 -18°; C2-N4-N5-C6 132°; N4-N5-C6-C7 -72°; C8-C9-O10-C11 69°,1.94
5,H23-N1-C2-O3 -151°; N1-C2-N4-N5 171°; C2-N4-N5-C6 88°; N4-N5-C6-C7 -146°; C8-C9-O10-C11 -158°,2.45